Geometry (computed, gas phase, Å, at the energy minimum)

18
C7H10O
H 0.578 3.013 -1.084
H 1.857 -1.085 0.170
H -0.558 3.779 0.056
H -0.482 -3.751 -1.237
C -0.295 -0.818 0.616
C 1.147 -0.490 0.723
H 1.488 -0.081 1.661
C -0.790 -1.944 -0.206
H -1.839 -1.904 -0.476
C -0.052 -2.972 -0.626
H -1.127 2.608 -1.162
C -0.317 2.866 -0.479
C 0.251 0.418 -0.092
H 0.993 -3.063 -0.365
H 0.334 0.357 -1.167
O -0.200 1.891 1.693
H -0.891 -0.562 1.483
C -0.096 1.739 0.493

Structure: C=C[C@H]1C[C@@H]1C(C)=O

22
C8H14
H -0.904 1.603 1.055
C -0.216 1.021 -1.607
H -2.093 -0.094 -1.251
C -1.669 1.042 0.531
H 1.448 -1.451 2.036
C 0.736 -1.421 1.210
H 3.234 -0.530 0.454
H 2.748 0.298 -1.032
C 1.087 -0.314 0.223
H -0.371 1.016 -2.675
C 2.489 -0.506 -0.342
C -2.898 0.990 1.045
H 0.761 -2.393 0.713
H 2.552 -1.450 -0.888
H 0.069 -1.154 -1.516
C 0.079 -0.262 -0.899
H 1.064 0.642 0.752
H 0.258 1.913 -1.219
H -3.142 1.492 1.970
H -3.691 0.445 0.549
H -0.263 -1.277 1.620
C -1.277 0.390 -0.730

Structure: C=C[C@H]1C[C@H]1C(C)C

22
C8H14
H -1.040 1.843 1.647
H 0.704 1.606 1.763
H -1.176 1.595 -2.115
H 1.078 -1.907 2.062
H -1.172 -0.424 0.287
C 0.832 -2.108 1.025
H 0.189 -3.590 -0.335
C -0.088 2.032 1.147
C 0.304 -0.958 -1.253
H -2.166 1.837 -0.676
C -0.091 1.415 -0.246
H 1.887 -0.413 0.176
H 0.878 1.617 -0.716
C -1.184 2.025 -1.114
H 0.838 -0.473 -2.058
H 0.056 3.112 1.100
H -1.060 3.105 -1.204
C -0.248 -0.082 -0.166
H 0.338 -4.114 1.429
H -0.264 -1.828 -1.545
C 0.952 -0.956 0.104
C 0.431 -3.334 0.688

Structure: C=C[C@H]1C[C@@H]1C(C)C

16
C6H7F3
C 0.621 -0.686 0.111
H 0.939 -0.936 -0.890
H -2.247 0.590 -1.573
C -0.435 1.433 -0.892
C -0.198 0.568 0.286
H -1.484 -1.126 -0.366
H 0.313 2.197 -1.072
C -0.843 -0.776 0.427
F 2.785 -0.414 0.960
C 1.622 -1.052 1.149
H -0.012 1.092 1.215
F 1.204 -0.748 2.386
H -1.118 -1.092 1.421
H -1.568 1.984 -2.575
C -1.471 1.328 -1.724
F 1.893 -2.364 1.136

Structure: C=C[C@H]1C[C@@H]1C(F)(F)F

17
C7H10
H -1.479 1.020 0.518
C 0.176 -0.335 0.986
H 0.987 1.715 0.813
C 0.997 -0.201 -0.292
C 0.658 -0.089 -2.743
H -3.202 -0.184 1.718
H 1.693 -1.011 -0.464
C 1.282 0.679 0.894
C -2.186 -0.549 1.699
H 0.215 0.371 -3.613
H 1.308 -0.939 -2.903
H -1.974 -1.464 2.236
H -0.238 1.230 -1.397
C 0.416 0.374 -1.515
H 0.390 -1.224 1.565
H 2.186 0.503 1.457
C -1.228 0.104 1.040

Structure: C=C[C@H]1C[C@H]1C=C

17
C7H10
H -1.733 2.040 0.593
H 0.033 0.382 -1.539
C 0.483 0.081 -0.601
H 3.888 -0.235 0.028
C -0.429 0.295 0.599
H 0.103 0.559 1.504
C -0.167 -1.087 0.079
H 2.249 1.350 -0.760
H 2.586 -1.531 0.218
H -3.767 0.961 -0.114
H -0.958 -1.592 -0.453
C 2.848 -0.518 -0.054
C -1.731 0.971 0.414
C -2.865 0.384 0.030
H 0.452 -1.730 0.685
H -2.924 -0.681 -0.147
C 1.932 0.351 -0.481

Structure: C=C[C@H]1C[C@@H]1C=C